Calculated positions (Å), a molecule relaxed and distorted. Atoms in the order of the SMILES, hydrogens last

N#CC[C@@H](C=O)/C=C\c1ccc(Cl)cc1

Relaxed:
atom x y z
N1 -0.606 -3.379 -1.076
C2 -0.669 -3.035 0.026
C3 -0.749 -2.542 1.399
C4 -0.333 -1.071 1.479
C5 -0.581 -0.544 2.879
O6 -0.961 -1.226 3.799
C7 1.121 -0.858 1.159
C8 1.617 -0.019 0.244
C9 0.843 0.815 -0.697
C10 1.102 2.186 -0.775
C11 0.387 3.002 -1.640
C12 -0.588 2.436 -2.451
Cl13 -1.487 3.446 -3.531
C14 -0.845 1.072 -2.416
C15 -0.127 0.266 -1.541
H16 -0.107 -3.149 2.035
H17 -1.767 -2.666 1.765
H18 -0.944 -0.467 0.804
H19 -0.370 0.530 3.012
H20 1.817 -1.411 1.780
H21 2.696 0.080 0.188
H22 1.866 2.621 -0.144
H23 0.581 4.063 -1.690
H24 -1.590 0.647 -3.072
H25 -0.304 -0.800 -1.536

1.766 eV higher:
atom x y z
N1 -0.625 -3.419 -1.065
C2 -0.679 -3.046 0.001
C3 -0.805 -2.521 1.388
C4 -0.344 -1.081 1.504
C5 -0.548 -0.521 2.950
O6 -0.941 -1.218 3.774
C7 1.123 -0.987 1.104
C8 1.592 -0.017 0.276
C9 0.872 0.863 -0.744
C10 1.166 2.219 -0.775
C11 0.370 2.919 -1.682
C12 -0.586 2.383 -2.490
Cl13 -1.470 3.516 -3.512
C14 -0.877 1.062 -2.440
C15 -0.105 0.320 -1.466
H16 -0.103 -3.160 2.028
H17 -1.752 -2.665 1.832
H18 -0.969 -0.445 0.843
H19 -0.323 0.595 2.927
H20 1.799 -1.315 1.784
H21 2.699 0.129 0.253
H22 1.853 2.651 -0.142
H23 0.650 4.079 -1.669
H24 -1.591 0.755 -3.088
H25 -0.317 -0.754 -1.560